## Bond dissociation enthalpies of CCNC(=O)NCBr, calculated (isolated molecules, 298.15 K, ±1.9 kJ/mol)

bond: radicals formed | bond dissociation enthalpy (kJ/mol)
N-H: CCNC(=O)[N]CBr + [H] | 433.4
N-H: CC[N]C(=O)NCBr + [H] | 431.5
C-H: [CH2]CNC(=O)NCBr + [H] | 428.7
C-N: CC[NH] + O=[C]NCBr | 404.8
C-H: CCNC(=O)N[CH]Br + [H] | 404.2
C-N: CCN[C]=O + [NH]CBr | 397.4
C-H: C[CH]NC(=O)NCBr + [H] | 393.3
C-N: [CH2]C + [NH]C(=O)NCBr | 386.4
C-N: CCNC([NH])=O + [CH2]Br | 383.1
C-C: [CH3] + [CH2]NC(=O)NCBr | 354.9
C-Br: [CH2]NC(=O)NCC + [Br] | 275.6